Bond lengths and angles of Cc1ncnc(S[C@H]2CO[C@H]3C[C@H]([P@](C)CCO)NCC[C@H]32)c1O (computed, isolated molecules, atoms numbered as in the SMILES, hydrogens last)

bond,length (Å)
C1-C2,1.494
C2:N3,1.335
N3:C4,1.333
C4:N5,1.329
N5:C6,1.332
C6-S7,1.762
S7-C8,1.822
C8-C9,1.520
C9-O10,1.418
O10-C11,1.438
C11-C12,1.525
C12-C13,1.545
C13-P14,1.853
P14-C15,1.835
P14-C16,1.858
C16-C17,1.517
C17-O18,1.427
C13-N19,1.461
N19-C20,1.466
C20-C21,1.530
C21-C22,1.517
C6:C23,1.394
C23-O24,1.356
C23:C2,1.396
C22-C8,1.534
C22-C11,1.545
C1-H25,1.085
C1-H26,1.090
C1-H27,1.090
C4-H28,1.081
C8-H29,1.088
C9-H30,1.096
C9-H31,1.088
C11-H32,1.093
C12-H33,1.088
C12-H34,1.095
C13-H35,1.088
C15-H36,1.090
C15-H37,1.088
C15-H38,1.091
C16-H39,1.093
C16-H40,1.092
C17-H41,1.094
C17-H42,1.093
O18-H43,0.960
N19-H44,1.010
C20-H45,1.093
C20-H46,1.092
C21-H47,1.093
C21-H48,1.091
C22-H49,1.096
O24-H50,0.970

angle,value (degrees)
C1-C2-N3,119.0
C1-C2-C23,120.6
N3-C2-C23,120.4
C2-N3-C4,117.1
N3-C4-N5,127.0
C4-N5-C6,116.1
N5-C6-S7,120.4
N5-C6-C23,121.7
S7-C6-C23,117.9
C6-S7-C8,101.2
S7-C8-C9,107.5
S7-C8-C22,114.9
C9-C8-C22,99.9
C8-C9-O10,105.1